**Enthalpies of isomers (computed, isolated molecules, 298.15 K)**

C9H12F3NO3 (±1.1 kJ/mol)

| isomer | enthalpy above the lowest of these (kJ/mol) |
| --- | --- |
| CC(C)(C)[C@H]1C(=O)NC(=O)[C@@H]1OC(F)(F)F | 0 |
| CC(C)(C)[C@H]1C(=O)NC(=O)[C@H]1OC(F)(F)F | 13 |

C15H18O2 (±1.1 kJ/mol)

| isomer | enthalpy above the lowest of these (kJ/mol) |
| --- | --- |
| COc1ccc(CC(=O)/C=C/C2CCC2)cc1 | 0 |
| COc1ccc(CC(=O)/C=C\C2CCC2)cc1 | 9 |

C6H12N2O3 (±2 kJ/mol)

| isomer | enthalpy above the lowest of these (kJ/mol) |
| --- | --- |
| CN(C)CNC(=O)CC(=O)O | 0 |
| CN(C)CN(C=O)CC(=O)O | 37 |
| COCNC(=O)[C@H](N)C(C)=O | 57 |
| CC(=O)NCCCC[N+](=O)[O-] | 250 |
| O=C[C@H]1CNC[C@@H]1NOCO | 291 |
| CO[C@H]1CCN[C@@H]([N+](=O)[O-])C1 | 340 |

C8H13NO2S (±0.9 kJ/mol)

| isomer | enthalpy above the lowest of these (kJ/mol) |
| --- | --- |
| CS(=O)(=O)[C@H]1CC[C@H](CC#N)C1 | 0 |
| CS(=O)(=O)[C@H]1CC[C@@H](CC#N)C1 | 1 |